**Bond lengths and angles (computed, isolated molecules, atoms numbered as in the SMILES, hydrogens last)**

**CC(=O)N1CCN(C=O)CC1**

bond,length (Å)
C1-C2,1.511
C2=O3,1.220
C2-N4,1.368
N4-C5,1.452
C5-C6,1.524
C6-N7,1.449
N7-C8,1.356
C8=O9,1.215
N7-C10,1.449
C10-C11,1.523
C11-N4,1.452

angle,value (degrees)
C1-C2-O3,121.1
C1-C2-N4,117.2
O3-C2-N4,121.7
C2-N4-C5,125.2
C2-N4-C11,119.2
C5-N4-C11,113.8
N4-C5-C6,110.1
C5-C6-N7,109.5
C6-N7-C8,120.8
C6-N7-C10,116.3
C8-N7-C10,122.7
N7-C8-O9,125.3
N7-C10-C11,110.0
C10-C11-N4,109.7

**CSC[C@@H](C#Cn1nnnc1F)/C=N/O**

bond,length (Å)
C1-S2,1.800
S2-C3,1.800
C3-C4,1.539
C4-C5,1.465
C5#C6,1.203
C6-N7,1.351
N7:N8,1.373
N8:N9,1.280
N9:N10,1.371
N10:C11,1.292
C11-F12,1.297
C4-C13,1.500
C13=N14,1.272
N14-O15,1.396
C11:N7,1.348

angle,value (degrees)
C1-S2-C3,100.0
S2-C3-C4,114.0
C3-C4-C5,109.4
C3-C4-C13,112.1
C5-C4-C13,110.8
C4-C5-C6,177.8
C5-C6-N7,178.3
C6-N7-N8,124.0
C6-N7-C11,129.8
N8-N7-C11,106.1
N7-N8-N9,106.0
N8-N9-N10,112.3
N9-N10-C11,104.2
N10-C11-F12,127.2